Calculated reaction energies (isolated molecules, 298.15 K, ±0.6 kcal/mol)

| reaction | type | ΔH (kcal/mol) |
| --- | --- | --- |
| C=C(C=CC)CC + BrBr (bromine) -> C=C(CC)C(Br)C(C)Br | addition of bromine to the C=C bond | -26.1 |